# Vibrations, calculated (isolated molecules, harmonic)

## c1ccc(CC[C@@H]2CC[C@@H]3CCOC[C@@H]3C2)nc1, C16H23NO

Harmonic vibrations (cm^-1): 17, 31, 38, 84, 100, 129, 168, 183, 197, 255, 316, 329, 353, 366, 390, 391, 410, 433, 463, 489, 522, 560, 579, 596, 633, 642, 757, 767, 782, 790, 802, 842, 864, 891, 903, 920, 935, 955, 974, 982, 984, 999, 1010, 1012, 1019, 1048, 1056, 1069, 1074, 1096, 1106, 1126, 1136, 1147, 1153, 1154, 1166, 1182, 1207, 1220, 1239, 1255, 1257, 1274, 1278, 1298, 1307, 1321, 1327, 1335, 1339, 1352, 1358, 1366, 1373, 1379, 1387, 1395, 1401, 1414, 1416, 1430, 1468, 1479, 1483, 1490, 1491, 1494, 1499, 1511, 1514, 1517, 1618, 1640, 2964, 2980, 2988, 3008, 3011, 3019, 3026, 3030, 3036, 3040, 3048, 3054, 3060, 3075, 3080, 3089, 3094, 3103, 3115, 3171, 3180, 3196, 3213
Zero-point energy: 964 kJ/mol
Entropy at 298.15 K (vibrations below 60 cm^-1 counted as 60): 524.2 J/(mol K)
Rotational constants (GHz): 0.816, 0.215, 0.201

## CC(=O)[C@@H]1C[C@@H](N)CC[C@@H]1C, C9H17NO

Harmonic vibrations (cm^-1): 41, 110, 115, 149, 177, 232, 238, 262, 263, 273, 319, 362, 386, 437, 461, 490, 567, 638, 672, 760, 806, 843, 871, 899, 932, 949, 990, 1000, 1012, 1024, 1049, 1087, 1100, 1121, 1128, 1163, 1182, 1201, 1246, 1263, 1283, 1290, 1341, 1341, 1349, 1369, 1385, 1397, 1411, 1419, 1424, 1437, 1472, 1485, 1487, 1494, 1503, 1504, 1516, 1656, 1766, 2985, 2995, 3015, 3019, 3028, 3031, 3039, 3042, 3064, 3069, 3098, 3102, 3109, 3119, 3161, 3490, 3575
Zero-point energy: 664 kJ/mol
Entropy at 298.15 K (vibrations below 60 cm^-1 counted as 60): 439.8 J/(mol K)
Rotational constants (GHz): 1.423, 0.953, 0.704

## CC(=O)[C@@H]1C[C@@H](N)CC[C@H]1C, C9H17NO

Harmonic vibrations (cm^-1): 25, 84, 127, 152, 165, 221, 238, 241, 258, 270, 365, 373, 401, 415, 477, 492, 593, 602, 684, 782, 828, 841, 880, 906, 926, 958, 968, 990, 1000, 1019, 1057, 1075, 1087, 1111, 1126, 1164, 1179, 1203, 1237, 1263, 1272, 1317, 1333, 1343, 1374, 1388, 1388, 1389, 1405, 1411, 1416, 1423, 1471, 1481, 1484, 1489, 1496, 1505, 1512, 1655, 1768, 2974, 3018, 3024, 3025, 3027, 3034, 3036, 3046, 3065, 3073, 3081, 3099, 3106, 3114, 3159, 3492, 3578
Zero-point energy: 664 kJ/mol
Entropy at 298.15 K (vibrations below 60 cm^-1 counted as 60): 441.7 J/(mol K)
Rotational constants (GHz): 1.563, 0.854, 0.678

## CC(=O)[C@@H]1C[C@H](N)CC[C@@H]1C, C9H17NO

Harmonic vibrations (cm^-1): 51, 98, 119, 123, 165, 203, 235, 256, 274, 311, 336, 361, 407, 446, 480, 495, 554, 613, 650, 775, 824, 832, 866, 895, 929, 966, 980, 995, 1004, 1028, 1030, 1063, 1108, 1118, 1126, 1164, 1188, 1207, 1242, 1263, 1274, 1300, 1319, 1340, 1346, 1378, 1386, 1389, 1404, 1422, 1424, 1430, 1474, 1486, 1487, 1489, 1503, 1512, 1515, 1655, 1766, 2930, 2994, 3018, 3033, 3035, 3040, 3045, 3048, 3069, 3082, 3096, 3107, 3114, 3127, 3161, 3494, 3581
Zero-point energy: 664 kJ/mol
Entropy at 298.15 K (vibrations below 60 cm^-1 counted as 60): 442.3 J/(mol K)
Rotational constants (GHz): 1.699, 0.800, 0.639

## CC(=O)[C@@H]1C[C@H](N)CC[C@H]1C, C9H17NO

Harmonic vibrations (cm^-1): 45, 91, 125, 140, 157, 226, 236, 253, 262, 267, 324, 384, 395, 416, 465, 476, 566, 606, 624, 789, 836, 848, 875, 899, 932, 962, 983, 990, 1008, 1030, 1069, 1076, 1096, 1119, 1136, 1169, 1186, 1205, 1253, 1262, 1279, 1306, 1328, 1338, 1346, 1354, 1388, 1392, 1408, 1412, 1416, 1430, 1472, 1483, 1488, 1493, 1503, 1506, 1513, 1655, 1771, 2939, 3002, 3007, 3021, 3025, 3027, 3040, 3043, 3068, 3074, 3078, 3099, 3110, 3119, 3161, 3494, 3580
Zero-point energy: 664 kJ/mol
Entropy at 298.15 K (vibrations below 60 cm^-1 counted as 60): 443.7 J/(mol K)
Rotational constants (GHz): 1.518, 0.827, 0.607

## NCCC(=O)OCCF, C5H10FNO2

Harmonic vibrations (cm^-1): 34, 66, 75, 137, 155, 218, 277, 301, 334, 404, 475, 512, 607, 674, 840, 873, 885, 907, 920, 973, 1075, 1081, 1112, 1128, 1152, 1181, 1239, 1245, 1286, 1328, 1357, 1395, 1419, 1436, 1442, 1455, 1480, 1511, 1514, 1658, 1784, 3006, 3060, 3067, 3084, 3090, 3110, 3135, 3153, 3512, 3597
Zero-point energy: 417 kJ/mol
Entropy at 298.15 K (vibrations below 60 cm^-1 counted as 60): 414.3 J/(mol K)
Rotational constants (GHz): 4.271, 0.707, 0.680